Isomers of C19H16F2N2S (computed, gas phase, 298.15 K, from a machine-learned potential, ±1.4 kJ/mol)

isomer,relative enthalpy (kJ/mol)
C[C@]1(/C=C/c2cc3cccc(C(F)F)c3cn2)CCc2ncsc21,0
C[C@]1(/C=C\c2cc3cccc(C(F)F)c3cn2)CCc2ncsc21,16